# Conformers, calculated (isolated molecules, atoms numbered as in the SMILES, hydrogens last, from a machine-learned potential, ±0.004 eV)

## C#C[C@H](Oc1cccnn1)[C@@]1(OCC)CCC[C@H](S)C1

{"conformer": "1", "shape": "C2-C3-O4-C5 99°; C3-O4-C5-C6 -175°; C2-C3-C11-O12 80°; C3-C11-O12-C13 -56°; C11-O12-C13-C14 -172°; C3 on C11 axial; O12 on C11 equatorial; S19 on C18 equatorial", "relative_energy_ev": 0.000}
{"conformer": "2", "shape": "C2-C3-O4-C5 86°; C3-O4-C5-C6 -179°; C2-C3-C11-O12 178°; C3-C11-O12-C13 57°; C11-O12-C13-C14 172°; C3 on C11 axial; O12 on C11 equatorial; S19 on C18 equatorial", "relative_energy_ev": 0.063}
{"conformer": "3", "shape": "C2-C3-O4-C5 77°; C3-O4-C5-C6 -11°; C2-C3-C11-O12 44°; C3-C11-O12-C13 61°; C11-O12-C13-C14 175°; C3 on C11 axial; O12 on C11 equatorial; S19 on C18 equatorial", "relative_energy_ev": 0.146}
{"conformer": "4", "shape": "C2-C3-O4-C5 82°; C3-O4-C5-C6 -175°; C2-C3-C11-O12 54°; C3-C11-O12-C13 170°; C11-O12-C13-C14 177°", "relative_energy_ev": 0.241}
{"conformer": "5", "shape": "C2-C3-O4-C5 129°; C3-O4-C5-C6 -180°; C2-C3-C11-O12 -61°; C3-C11-O12-C13 -43°; C11-O12-C13-C14 -64°", "relative_energy_ev": 0.249}

## C#C[C@H](Oc1cccnn1)[C@@]1(OCC)CCC[C@@H](S)C1

{"conformer": "1", "shape": "C2-C3-O4-C5 137°; C3-O4-C5-C6 167°; C2-C3-C11-O12 177°; C3-C11-O12-C13 75°; C11-O12-C13-C14 -170°; C3 on C11 equatorial; O12 on C11 axial; S19 on C18 equatorial", "relative_energy_ev": 0.000}
{"conformer": "2", "shape": "C2-C3-O4-C5 80°; C3-O4-C5-C6 -177°; C2-C3-C11-O12 -53°; C3-C11-O12-C13 -61°; C11-O12-C13-C14 -175°; C3 on C11 equatorial; O12 on C11 axial; S19 on C18 equatorial", "relative_energy_ev": 0.089}
{"conformer": "3", "shape": "C2-C3-O4-C5 78°; C3-O4-C5-C6 -178°; C2-C3-C11-O12 -74°; C3-C11-O12-C13 79°; C11-O12-C13-C14 172°; C3 on C11 equatorial; O12 on C11 axial; S19 on C18 equatorial", "relative_energy_ev": 0.153}
{"conformer": "4", "shape": "C2-C3-O4-C5 123°; C3-O4-C5-C6 -178°; C2-C3-C11-O12 78°; C3-C11-O12-C13 -58°; C11-O12-C13-C14 -171°; C3 on C11 equatorial; O12 on C11 axial; S19 on C18 equatorial", "relative_energy_ev": 0.154}
{"conformer": "5", "shape": "C2-C3-O4-C5 130°; C3-O4-C5-C6 168°; C2-C3-C11-O12 180°; C3-C11-O12-C13 179°; C11-O12-C13-C14 178°; C3 on C11 equatorial; O12 on C11 axial; S19 on C18 equatorial", "relative_energy_ev": 0.338}